**Reaction enthalpies from bond strengths, calculated (isolated molecules, 298.15 K, bond dissociation enthalpies in kJ/mol, machine-learned potential, ±3 kJ/mol)**

CC(=O)ON1CCOC(c2ccccc2)C1 + ClCl → CC(=O)ON1CCOC(c2cccc(Cl)c2)C1 + Cl; broken C-H in CC(=O)ON1CCOC(c2ccccc2)C1 471.0, Cl-Cl in ClCl 242.0; formed C-Cl in CC(=O)ON1CCOC(c2cccc(Cl)c2)C1 405.9, H-Cl in Cl 431.1; ΔH 713.0 - 837.0 = -124.0 kJ/mol